**Calculated heats of reaction (gas phase, 298.15 K, ±0.04 eV)**

reaction: type; reaction enthalpy (eV); ΔG (eV)
Cc1nc2ccc(S(C)(=O)=O)cc2[nH]1 + chlorine (ClCl) -> Cc1nc2ccc(S(=O)(=O)CCl)cc2[nH]1 + hydrogen chloride (Cl): chlorination of a saturated carbon; -1.024; -0.989
Cc1nc2ccc(S(C)(=O)=O)cc2[nH]1 + chlorine (ClCl) -> CS(=O)(=O)c1ccc2nc(CCl)[nH]c2c1 + hydrogen chloride (Cl): chlorination of a saturated carbon; -1.102; -1.059